## Conformers (calculated, isolated molecules, atoms numbered as in the SMILES, hydrogens last, from a machine-learned potential, ±0.1 kcal/mol)

### CP(C)[C@@H]1CCCC[C@@H]2[C@@H]1NCN2/C=C\F

conformer,shape,energy above the lowest (kcal/mol)
1,C1-P2-C4-C5 -144°; C12-N13-C14-C15 165°,0.00
2,C1-P2-C4-C5 -145°; C12-N13-C14-C15 -38°,0.32
3,C1-P2-C4-C5 -50°; C12-N13-C14-C15 166°,0.73
4,C1-P2-C4-C5 53°; C12-N13-C14-C15 -34°,1.94

### CP(C)[C@@H]1CCCC[C@@H]2[C@H]1NCN2/C=C/F

conformer,shape,energy above the lowest (kcal/mol)
1,C1-P2-C4-C5 -164°; C12-N13-C14-C15 149°,0.00
2,C1-P2-C4-C5 96°; C12-N13-C14-C15 148°,0.88
3,C1-P2-C4-C5 -63°; C12-N13-C14-C15 -12°,1.02
4,C1-P2-C4-C5 -63°; C12-N13-C14-C15 153°,1.03
5,C1-P2-C4-C5 -42°; C12-N13-C14-C15 -11°,1.33

### CP(C)[C@@H]1CCCC[C@@H]2CCC[C@H]21

conformer,shape,energy above the lowest (kcal/mol)
1,C1-P2-C4-C5 -171°,0.00
2,C1-P2-C4-C5 -49°,0.83
3,C1-P2-C4-C5 68°,1.90
4,C1-P2-C4-C5 -65°,2.49